## Calculated bond dissociation enthalpy by substituent (isolated molecules, 298.15 K, from a machine-learned potential, ±0.7 kcal/mol)

substituent: molecule | product | bond dissociation enthalpy (kcal/mol)
methylsulfonyl: CC(C)(C)CC(=O)Nc1cccc(S(C)(=O)=O)c1 | CC(C)(C)CC(=O)[N]c1cccc(S(C)(=O)=O)c1 + [H] | 98.0
dimethylamino: CN(C)c1cccc(NC(=O)CC(C)(C)C)c1 | CN(C)c1cccc([N]C(=O)CC(C)(C)C)c1 + [H] | 99.3
cyclopropyl: CC(C)(C)CC(=O)Nc1cccc(C2CC2)c1 | CC(C)(C)CC(=O)[N]c1cccc(C2CC2)c1 + [H] | 96.4
acetamido: CC(=O)Nc1cccc(NC(=O)CC(C)(C)C)c1 | CC(=O)Nc1cccc([N]C(=O)CC(C)(C)C)c1 + [H] | 100.0
carbamoyl: CC(C)(C)CC(=O)Nc1cccc(C(N)=O)c1 | CC(C)(C)CC(=O)[N]c1cccc(C(N)=O)c1 + [H] | 97.2
carboxy: CC(C)(C)CC(=O)Nc1cccc(C(=O)O)c1 | CC(C)(C)CC(=O)[N]c1cccc(C(=O)O)c1 + [H] | 98.3
hydroxymethyl: CC(C)(C)CC(=O)Nc1cccc(CO)c1 | CC(C)(C)CC(=O)[N]c1cccc(CO)c1 + [H] | 96.7
methyl: Cc1cccc(NC(=O)CC(C)(C)C)c1 | Cc1cccc([N]C(=O)CC(C)(C)C)c1 + [H] | 96.3
tert-butyl: CC(C)(C)CC(=O)Nc1cccc(C(C)(C)C)c1 | CC(C)(C)CC(=O)[N]c1cccc(C(C)(C)C)c1 + [H] | 96.0
ethyl: CCc1cccc(NC(=O)CC(C)(C)C)c1 | CCc1cccc([N]C(=O)CC(C)(C)C)c1 + [H] | 96.4
mercapto: CC(C)(C)CC(=O)Nc1cccc(S)c1 | CC(C)(C)CC(=O)[N]c1cccc(S)c1 + [H] | 97.4
aminomethyl: CC(C)(C)CC(=O)Nc1cccc(CN)c1 | CC(C)(C)CC(=O)[N]c1cccc(CN)c1 + [H] | 96.4
bromo: CC(C)(C)CC(=O)Nc1cccc(Br)c1 | CC(C)(C)CC(=O)[N]c1cccc(Br)c1 + [H] | 97.5
methoxycarbonyl: COC(=O)c1cccc(NC(=O)CC(C)(C)C)c1 | COC(=O)c1cccc([N]C(=O)CC(C)(C)C)c1 + [H] | 97.9
nitro: CC(C)(C)CC(=O)Nc1cccc([N+](=O)[O-])c1 | CC(C)(C)CC(=O)[N]c1cccc([N+](=O)[O-])c1 + [H] | 99.1
methoxy: COc1cccc(NC(=O)CC(C)(C)C)c1 | COc1cccc([N]C(=O)CC(C)(C)C)c1 + [H] | 99.0
isopropyl: CC(C)c1cccc(NC(=O)CC(C)(C)C)c1 | CC(C)c1cccc([N]C(=O)CC(C)(C)C)c1 + [H] | 96.5
fluoro: CC(C)(C)CC(=O)Nc1cccc(F)c1 | CC(C)(C)CC(=O)[N]c1cccc(F)c1 + [H] | 97.7
trifluoromethyl: CC(C)(C)CC(=O)Nc1cccc(C(F)(F)F)c1 | CC(C)(C)CC(=O)[N]c1cccc(C(F)(F)F)c1 + [H] | 98.1
H: CC(C)(C)CC(=O)Nc1ccccc1 | CC(C)(C)CC(=O)[N]c1ccccc1 + [H] | 96.8
vinyl: C=Cc1cccc(NC(=O)CC(C)(C)C)c1 | C=Cc1cccc([N]C(=O)CC(C)(C)C)c1 + [H] | 97.2
cyano: CC(C)(C)CC(=O)Nc1cccc(C#N)c1 | CC(C)(C)CC(=O)[N]c1cccc(C#N)c1 + [H] | 99.1
acetyl: CC(=O)c1cccc(NC(=O)CC(C)(C)C)c1 | CC(=O)c1cccc([N]C(=O)CC(C)(C)C)c1 + [H] | 97.4
ethynyl: C#Cc1cccc(NC(=O)CC(C)(C)C)c1 | C#Cc1cccc([N]C(=O)CC(C)(C)C)c1 + [H] | 97.6
hydroxy: CC(C)(C)CC(=O)Nc1cccc(O)c1 | CC(C)(C)CC(=O)[N]c1cccc(O)c1 + [H] | 97.2
methylthio: CSc1cccc(NC(=O)CC(C)(C)C)c1 | CSc1cccc([N]C(=O)CC(C)(C)C)c1 + [H] | 96.3
amino: CC(C)(C)CC(=O)Nc1cccc(N)c1 | CC(C)(C)CC(=O)[N]c1cccc(N)c1 + [H] | 96.6
formyl: CC(C)(C)CC(=O)Nc1cccc(C=O)c1 | CC(C)(C)CC(=O)[N]c1cccc(C=O)c1 + [H] | 98.3
chloro: CC(C)(C)CC(=O)Nc1cccc(Cl)c1 | CC(C)(C)CC(=O)[N]c1cccc(Cl)c1 + [H] | 97.6
acetoxy: CC(=O)Oc1cccc(NC(=O)CC(C)(C)C)c1 | CC(=O)Oc1cccc([N]C(=O)CC(C)(C)C)c1 + [H] | 97.0